Conformers of CC(C)[C@@H]1CC(=O)N(C#N)C1 (computed, isolated molecules, atoms numbered as in the SMILES, hydrogens last, from a machine-learned potential, ±0.4 kJ/mol)

| conformer | shape | relative energy (kJ/mol) |
| --- | --- | --- |
| 1 | C1-C2-C4-C5 177° | 0.0 |
| 2 | C1-C2-C4-C5 62° | 4.2 |
| 3 | C1-C2-C4-C5 -69° | 4.3 |
| 4 | C1-C2-C4-C5 -174° | 6.8 |
| 5 | C1-C2-C4-C5 -63° | 7.7 |